Bond dissociation enthalpies (calculated, gas phase, 298.15 K, some bonds left out, ±0.5 kcal/mol):

COCC(O)(C#N)CN(C)C

bond	radicals formed	bond dissociation enthalpy (kcal/mol)
C-C	COC[C](O)C#N + [CH2]N(C)C	71.1
C-C	[CH2]OC + CN(C)C[C](O)C#N	72.9
C-N	C[N]CC(O)(C#N)COC + [CH3] (methyl radical)	78.2
C-N	[CH2]C(O)(C#N)COC + C[N]C	82.3
C-O	[CH3] (methyl radical) + CN(C)CC(O)(C#N)C[O]	84.4
C-O	C[O] (methoxy radical) + [CH2]C(O)(C#N)CN(C)C	87.0
C-O	COC[C](C#N)CN(C)C + [OH] (hydroxyl radical)	88.4
C-H	COCC(O)(C#N)[CH]N(C)C + [H] (hydrogen atom)	92.8
C-H	[CH2]N(C)CC(O)(C#N)COC + [H] (hydrogen atom)	93.4
C-H	CO[CH]C(O)(C#N)CN(C)C + [H] (hydrogen atom)	96.5
C-H	[CH2]OCC(O)(C#N)CN(C)C + [H] (hydrogen atom)	97.2
O-H	COCC([O])(C#N)CN(C)C + [H] (hydrogen atom)	105.0
C-C	COC[C](O)CN(C)C + [C]#N	110.6

C=Cc1ccc2ccc(S(C)(=O)=O)nc2c1

bond	radicals formed	bond dissociation enthalpy (kcal/mol)
C-S	C=Cc1ccc2ccc([S](=O)=O)nc2c1 + [CH3] (methyl radical)	72.8
C-S	C=Cc1ccc2cc[c]nc2c1 + C[S](=O)=O	75.6
C-H	C=[C]c1ccc2ccc(S(C)(=O)=O)nc2c1 + [H] (hydrogen atom)	102.5
C-H	[CH2]S(=O)(=O)c1ccc2ccc(C=C)cc2n1 + [H] (hydrogen atom)	104.7
C-H	[CH]=Cc1ccc2ccc(S(C)(=O)=O)nc2c1 + [H] (hydrogen atom)	110.9
C-H	C=Cc1[c]cc2ccc(S(C)(=O)=O)nc2c1 + [H] (hydrogen atom)	112.5
C-H	C=Cc1ccc2[c]cc(S(C)(=O)=O)nc2c1 + [H] (hydrogen atom)	112.8
C-H	C=Cc1c[c]c2ccc(S(C)(=O)=O)nc2c1 + [H] (hydrogen atom)	113.2
C-H	C=Cc1[c]c2nc(S(C)(=O)=O)ccc2cc1 + [H] (hydrogen atom)	115.4
C-H	C=Cc1ccc2c[c]c(S(C)(=O)=O)nc2c1 + [H] (hydrogen atom)	115.9
C-C	[CH]=C (vinyl radical) + CS(=O)(=O)c1ccc2cc[c]cc2n1	116.8

CC(=O)NCOC(=O)Cc1ccccc1

bond	radicals formed	bond dissociation enthalpy (kcal/mol)
C-C	CC(=O)NCO[C]=O + [CH2]c1ccccc1 (benzyl radical)	82.7
C-H	CC(=O)NCOC(=O)[CH]c1ccccc1 + [H] (hydrogen atom)	85.5
C-O	[CH2]NC(C)=O + [O]C(=O)Cc1ccccc1	87.9
C-C	[CH3] (methyl radical) + O=[C]NCOC(=O)Cc1ccccc1	90.3
C-H	[CH2]C(=O)NCOC(=O)Cc1ccccc1 + [H] (hydrogen atom)	98.9
C-H	CC(=O)N[CH]OC(=O)Cc1ccccc1 + [H] (hydrogen atom)	99.6
C-C	[CH2]C(=O)OCNC(C)=O + [c]1ccccc1 (phenyl radical)	99.7
C-N	C[C]=O (acetyl radical) + [NH]COC(=O)Cc1ccccc1	100.2
C-N	CC([NH])=O + [CH2]OC(=O)Cc1ccccc1	100.6
C-O	CC(=O)NC[O] + O=[C]Cc1ccccc1	102.3
N-H	CC(=O)[N]COC(=O)Cc1ccccc1 + [H] (hydrogen atom)	110.7
C-H	CC(=O)NCOC(=O)Cc1c[c]ccc1 + [H] (hydrogen atom)	112.7
C-H	CC(=O)NCOC(=O)Cc1cc[c]cc1 + [H] (hydrogen atom)	112.9
C-H	CC(=O)NCOC(=O)Cc1[c]cccc1 + [H] (hydrogen atom)	113.0

COC1CN(S(C)(=O)=O)CCO1

bond	radicals formed	bond dissociation enthalpy (kcal/mol)
N-S	COC1C[N]CCO1 + C[S](=O)=O	71.7
C-S	COC1CN([S](=O)=O)CCO1 + [CH3] (methyl radical)	74.2
C-O	[CH3] (methyl radical) + CS(=O)(=O)N1CCOC([O])C1	84.1
C-O	C[O] (methoxy radical) + CS(=O)(=O)N1C[CH]OCC1	90.9
C-H	COC1CN(S(C)(=O)=O)[CH]CO1 + [H] (hydrogen atom)	95.7
C-H	CO[C]1CN(S(C)(=O)=O)CCO1 + [H] (hydrogen atom)	96.1
C-H	COC1[CH]N(S(C)(=O)=O)CCO1 + [H] (hydrogen atom)	96.6
C-H	[CH2]OC1CN(S(C)(=O)=O)CCO1 + [H] (hydrogen atom)	97.2
C-H	COC1CN(S(C)(=O)=O)C[CH]O1 + [H] (hydrogen atom)	97.4
C-H	[CH2]S(=O)(=O)N1CCOC(OC)C1 + [H] (hydrogen atom)	103.6

OCC1CCN(Br)CC1

bond	radicals formed	bond dissociation enthalpy (kcal/mol)
Br-N	OCC1CC[N]CC1 + [Br] (bromine atom)	47.9
C-C	[CH2]O + BrN1CC[CH]CC1	85.0
C-O	[OH] (hydroxyl radical) + [CH2]C1CCN(Br)CC1	93.1
C-H	O[CH]C1CCN(Br)CC1 + [H] (hydrogen atom)	94.0
C-H	OC[C]1CCN(Br)CC1 + [H] (hydrogen atom)	97.5
C-H	OCC1[CH]CN(Br)CC1 + [H] (hydrogen atom)	99.2
O-H	[O]CC1CCN(Br)CC1 + [H] (hydrogen atom)	103.6

CC(=O)Oc1nc(C(=O)O)cs1

bond	radicals formed	bond dissociation enthalpy (kcal/mol)
C-O	C[C]=O (acetyl radical) + [O]c1nc(C(=O)O)cs1	66.0
C-C	[CH3] (methyl radical) + O=[C]Oc1nc(C(=O)O)cs1	95.5
C-O	CC([O])=O + O=C(O)c1cs[c]n1	98.6
C-H	[CH2]C(=O)Oc1nc(C(=O)O)cs1 + [H] (hydrogen atom)	98.8
C-C	CC(=O)Oc1n[c]cs1 + O=[C]O	108.0
C-O	CC(=O)Oc1nc([C]=O)cs1 + [OH] (hydroxyl radical)	110.6
O-H	CC(=O)Oc1nc(C([O])=O)cs1 + [H] (hydrogen atom)	111.2
C-H	CC(=O)Oc1nc(C(=O)O)[c]s1 + [H] (hydrogen atom)	120.7

NCCOCCN

bond	radicals formed	bond dissociation enthalpy (kcal/mol)
C-C	[CH2]N + [CH2]OCCN	80.3
C-N	[NH2] (amino radical) + [CH2]COCCN	86.9
C-O	[CH2]CN + NCC[O]	87.1
C-H	N[CH]COCCN + [H] (hydrogen atom)	92.3
C-H	NC[CH]OCCN + [H] (hydrogen atom)	95.7
N-H	[NH]CCOCCN + [H] (hydrogen atom)	100.6